# Electron affinities of radicals (calculated, isolated molecules, 298.15 K, ±0.03 eV)

{"radical": "O=C[C]1CCCC1C=O", "anion": "O=C[C-]1CCCC1C=O", "electron_affinity_ev": 1.984}
{"radical": "CC(=O)OC1C[C](C=O)CCC1C(N)=O", "anion": "CC(=O)OC1C[C-](C=O)CCC1C(N)=O", "electron_affinity_ev": 2.095}
{"radical": "[CH2]C(=O)OC1CC(C=O)CCC1C(N)=O", "anion": "[CH2-]C(=O)OC1CC(C=O)CCC1C(N)=O", "electron_affinity_ev": 2.646}
{"radical": "CC(=O)OC1CC(C=O)CCC1C([NH])=O", "anion": "CC(=O)OC1CC(C=O)CCC1C([NH-])=O", "electron_affinity_ev": 3.234}